# Bonds broken and formed, calculated (isolated molecules, 298.15 K, bond dissociation enthalpies in kJ/mol, ±2 kJ/mol)

C=CN(C)COC(C)=O + Cl -> C=CCl + CNCOC(C)=O; broken C-N in C=CN(C)COC(C)=O 413, Cl-H in Cl 431; formed C-Cl in C=CCl 396, N-H in CNCOC(C)=O 414; ΔH 844 - 810 = 34 kJ/mol